Calculated positions (Å) and forces (kcal/mol/Å, ±0.2), distorted molecules. Atoms in the order of the SMILES, hydrogens last

**F/C=C/Cc1ccco1**

Energy above the relaxed shape: 259.8 kcal/mol

16
positions, forces
F -1.618 -3.207 0.819 135.1 -808.4 36.7
C -1.821 -2.209 0.802 -98.4 930.9 -56.5
C -1.132 -1.310 -0.259 -48.7 -382.1 75.9
C -1.201 -0.050 -0.316 73.0 262.8 -68.9
C 0.340 0.631 -0.199 -246.8 -28.8 -12.0
C 1.483 0.240 0.241 -73.5 -172.6 35.3
C 2.413 1.111 -0.038 -41.7 55.7 -35.2
C 1.603 2.034 -0.468 50.5 316.2 -69.4
O 0.216 1.949 -0.584 118.4 -61.2 10.7
H -2.312 -1.515 1.784 22.3 -53.2 -54.3
H -0.666 -2.127 -0.947 -9.7 51.0 12.9
H -1.658 0.496 -1.209 20.2 -21.3 7.4
H -1.762 0.393 0.412 -31.6 21.6 60.2
H 1.483 -0.744 0.617 15.0 -24.8 9.8
H 3.264 0.986 0.379 140.4 11.7 38.7
H 1.962 3.342 -0.648 -24.4 -97.5 8.6

Bond to hydrogen, length, relaxed length, force on H away from its neighbour:
C2–H10 1.299 1.081 -77.9
C3–H11 1.165 1.081 -47.3
C4–H12 1.142 1.092 -24.1
C4–H13 1.020 1.092 69.7
C6–H14 1.053 1.075 26.7
C7–H15 0.956 1.075 140.3
C8–H16 1.368 1.074 -100.7

**O=[N+]([O-])c1ccc(B(O)O)[nH]1**

Energy above the relaxed shape: 87.7 kcal/mol

16
positions, forces
O -0.301 -2.373 -2.415 1.8 3.9 3.9
N 0.799 -1.993 -2.020 14.1 -0.4 -0.3
O 1.877 -2.402 -2.427 -1.5 0.9 0.9
C 0.812 -0.994 -1.005 -189.9 -94.4 -99.0
C 1.563 -0.327 -0.314 494.2 -80.5 -74.8
C 1.299 0.516 0.541 -106.0 143.5 144.8
C -0.086 0.432 0.435 -50.4 13.9 13.5
B -1.220 1.173 1.178 -4.9 -1.5 -1.5
O -2.496 0.848 0.812 -0.5 0.4 0.6
O -0.875 2.082 2.131 1.3 -0.6 -0.6
N -0.355 -0.506 -0.525 -69.2 1.2 0.2
H 2.913 -0.589 -0.560 -89.2 15.9 14.8
H 1.823 1.170 1.216 5.5 -5.9 -5.9
H -3.197 1.303 1.277 -0.8 0.5 0.4
H -1.604 2.520 2.570 -0.4 0.3 0.3
H -1.264 -0.800 -0.839 -4.4 2.7 2.8

Bond to hydrogen, length, relaxed length, force on H away from its neighbour:
C5–H12 1.397 1.075 -91.8
C6–H13 1.076 1.076 -4.6
O9–H14 0.956 0.956 1.0
O10–H15 0.957 0.957 0.6
N11–H16 1.006 1.006 2.3